Enthalpies of homolysis (calculated, isolated molecules, 298.15 K, some bonds left out, ±1.9 kJ/mol)

**Nc1ccc(C=C[N+](=O)[O-])cc1**

bond: radicals formed | enthalpy of homolysis (kJ/mol)
C-C: Nc1cc[c]cc1 + [CH]=C[N+](=O)[O-] | 513
C-H: Nc1ccc(C=[C][N+](=O)[O-])cc1 + [H] | 487
C-H: Nc1[c]cc(C=C[N+](=O)[O-])cc1 + [H] | 475
C-H: Nc1c[c]c(C=C[N+](=O)[O-])cc1 + [H] | 474
C-N: [NH2] + O=[N+]([O-])C=Cc1cc[c]cc1 | 444
C-H: Nc1ccc([C]=C[N+](=O)[O-])cc1 + [H] | 439
N-H: [NH]c1ccc(C=C[N+](=O)[O-])cc1 + [H] | 381
C-N: [CH]=Cc1ccc(N)cc1 + O=[N+][O-] | 307

**O=C(C=CC1CC1)OO**

C-C: [CH]=CC(=O)OO + [CH]1CC1 | 484
C-H: O=C([C]=CC1CC1)OO + [H] | 478
C-H: O=C(C=CC1[CH]C1)OO + [H] | 459
C-H: O=C(C=[C]C1CC1)OO + [H] | 458
O-H: [O]OC(=O)C=CC1CC1 + [H] | 406
C-H: O=C(C=C[C]1CC1)OO + [H] | 400
C-O: O=[C]C=CC1CC1 + [O]O | 350
O-O: [O]C(=O)C=CC1CC1 + [OH] | 198

**O=C(O)C=CB(O)O**

B-O: O=C(O)C=C[B]O + [OH] | 633
C-B: [CH]=CC(=O)O + O[B]O | 500
O-H: [O]B(O)C=CC(=O)O + [H] | 497
O-H: [O]C(=O)C=CB(O)O + [H] | 470
C-H: O=C(O)[C]=CB(O)O + [H] | 456
C-H: O=C(O)C=[C]B(O)O + [H] | 452
C-O: O=[C]C=CB(O)O + [OH] | 443
C-C: O=[C]O + [CH]=CB(O)O | 438

**O=C(O)C=CCCl**

C-H: O=C(O)[C]=CCCl + [H] | 474
O-H: [O]C(=O)C=CCCl + [H] | 460
C-H: O=C(O)C=[C]CCl + [H] | 459
C-O: O=[C]C=CCCl + [OH] | 457
C-C: O=[C]O + [CH]=CCCl | 439
C-C: [CH]=CC(=O)O + [CH2]Cl | 420
C-H: O=C(O)C=C[CH]Cl + [H] | 342
C-Cl: [CH2]C=CC(=O)O + [Cl] | 279

**O=C(O)C=CCO**

C-H: O=C(O)[C]=CCO + [H] | 469
O-H: [O]C(=O)C=CCO + [H] | 458
C-O: O=[C]C=CCO + [OH] | 456
C-H: O=C(O)C=[C]CO + [H] | 450
O-H: [O]CC=CC(=O)O + [H] | 442
C-C: O=[C]O + [CH]=CCO | 441
C-C: [CH]=CC(=O)O + [CH2]O | 416
C-O: [CH2]C=CC(=O)O + [OH] | 323
C-H: O=C(O)C=C[CH]O + [H] | 293

**O=C(O)C=CCc1ccccc1**

C-H: O=C(O)C=CCc1cc[c]cc1 + [H] | 473
C-H: O=C(O)C=CCc1[c]cccc1 + [H] | 472
C-H: O=C(O)[C]=CCc1ccccc1 + [H] | 472
C-H: O=C(O)C=CCc1c[c]ccc1 + [H] | 471
O-H: [O]C(=O)C=CCc1ccccc1 + [H] | 457
C-H: O=C(O)C=[C]Cc1ccccc1 + [H] | 457
C-O: O=[C]C=CCc1ccccc1 + [OH] | 455
C-C: O=[C]O + [CH]=CCc1ccccc1 | 444
C-C: [CH]=CC(=O)O + [CH2]c1ccccc1 | 382
C-C: [CH2]C=CC(=O)O + [c]1ccccc1 | 362
C-H: O=C(O)C=C[CH]c1ccccc1 + [H] | 335

**O=C(O)C=CS**

C-H: O=C(O)[C]=CS + [H] | 471
O-H: [O]C(=O)C=CS + [H] | 464
C-O: O=[C]C=CS + [OH] | 461
C-H: O=C(O)C=[C]S + [H] | 451
C-C: O=[C]O + [CH]=CS | 451
C-S: [CH]=CC(=O)O + [SH] | 380
S-H: O=C(O)C=C[S] + [H] | 356

**O=C(O)C=C[N+](=O)[O-]**

C-H: O=C(O)C=[C][N+](=O)[O-] + [H] | 495
C-H: O=C(O)[C]=C[N+](=O)[O-] + [H] | 480
O-H: [O]C(=O)C=C[N+](=O)[O-] + [H] | 467
C-C: O=[C]O + [CH]=C[N+](=O)[O-] | 433
C-O: O=[C]C=C[N+](=O)[O-] + [OH] | 423
C-N: [CH]=CC(=O)O + O=[N+][O-] | 287